Computed bond strengths of O=C(C[N+](=O)[O-])NCS (isolated molecules, 298.15 K, from a machine-learned potential, ±0.5 kcal/mol)

bond,radicals formed,bond dissociation enthalpy (kcal/mol)
C-N,[CH2]C(=O)NCS + O=[N+][O-],54.6
C-S,[CH2]NC(=O)C[N+](=O)[O-] + [SH],68.8
C-C,O=[C]NCS + [CH2][N+](=O)[O-],86.3
S-H,O=C(C[N+](=O)[O-])NC[S] + [H],88.4
C-H,O=C(C[N+](=O)[O-])N[CH]S + [H],92.5
C-N,[NH]C(=O)C[N+](=O)[O-] + [CH2]S,93.2
C-H,O=C([CH][N+](=O)[O-])NCS + [H],97.3
C-N,O=[C]C[N+](=O)[O-] + [NH]CS,99.6
N-H,O=C(C[N+](=O)[O-])[N]CS + [H],109.6